# Heats of reaction, calculated (gas phase, 298.15 K, ±2 to 6 kJ/mol)

reaction,type,ΔH (kJ/mol),Gibbs energy of reaction (kJ/mol)
CCc1ccccc1C(=O)N(CNc1cccc(C#N)c1)C(O)Cl + O[N+](=O)[O-] → CCc1ccccc1C(=O)N(CNc1cc(C#N)cc([N+](=O)[O-])c1)C(O)Cl + O,nitration of the aromatic ring with nitric acid,-123,-118
CCc1ccccc1C(=O)N(CNc1cccc(C#N)c1)C(O)Cl + O → CCc1ccccc1C(=O)N(CNc1cccc(C(N)=O)c1)C(O)Cl,addition of water to the C≡N bond,-83,-33
CCc1ccccc1C(=O)N(CNc1cccc(C#N)c1)C(O)Cl + O → CCc1ccccc1C(=O)O + N#Cc1cccc(NCNC(O)Cl)c1,hydrolysis of the C(=O)-N bond,25,11
CCc1ccccc1C(=O)N(CNc1cccc(C#N)c1)C(O)Cl + ClCl → CCc1c(Cl)cccc1C(=O)N(CNc1cccc(C#N)c1)C(O)Cl + Cl,chlorination of the aromatic ring,-118,-115
CCc1ncc(S)cn1 + ClCl → CCc1ncc(S)c(Cl)n1 + Cl,chlorination of the aromatic ring,-131,-128
CCc1ncc(S)cn1 + ClCl → CC(Cl)c1ncc(S)cn1 + Cl,chlorination of a saturated carbon,-120,-116
CCc1ncc(S)cn1 + O[N+](=O)[O-] → CCc1ncc(S)c([N+](=O)[O-])n1 + O,nitration of the aromatic ring with nitric acid,-109,-100
CCc1ncc(S)cn1 + C → CC + Cc1ncc(S)cn1,exchange of groups with methane,11,6
NC(Br)CCc1ccc(C(F)(F)F)cc1 + N → NC(N)CCc1ccc(C(F)(F)F)cc1 + Br,exchange of bromine for amino,28,28
NC(Br)CCc1ccc(C(F)(F)F)cc1 + ClCl → NC(Br)CCc1ccc(C(F)(F)F)c(Cl)c1 + Cl,chlorination of the aromatic ring,-110,-106
NC(Br)CCc1ccc(C(F)(F)F)cc1 + ClCl → NC(Br)CCc1ccc(C(F)(F)F)cc1Cl + Cl,chlorination of the aromatic ring,-119,-116
NC(Br)CCc1ccc(C(F)(F)F)cc1 + C → CC(N)Br + CCc1ccc(C(F)(F)F)cc1,exchange of groups with methane,15,1
COP(=O)(OC)OCO + O → CO + COP(=O)(O)OCO,hydrolysis of the phosphate,15,11
COP(=O)(OC)OCO → COP(=O)(OC)OC=O + [H][H],loss of hydrogen from the alcohol,57,19
COP(=O)(OC)OCO + O → COP(=O)(O)OC + OCO,hydrolysis of the phosphate,15,9
COP(=O)(OC)OCO + ClCl → COP(=O)(OCO)OCCl + Cl,chlorination of a saturated carbon,-116,-112
CC(C)(C)c1cc(S(C)(=O)=O)ccn1 + O[N+](=O)[O-] → CC(C)(C)c1cc(S(C)(=O)=O)cc([N+](=O)[O-])n1 + O,nitration of the aromatic ring with nitric acid,-115,-110
CC(C)(C)c1cc(S(C)(=O)=O)ccn1 + C → CC + CC(C)c1cc(S(C)(=O)=O)ccn1,exchange of groups with methane,18,11
CC(C)(C)c1cc(S(C)(=O)=O)ccn1 + ClCl → CC(C)(C)c1cc(S(C)(=O)=O)cc(Cl)n1 + Cl,chlorination of the aromatic ring,-127,-125
CC(C)(C)c1cc(S(C)(=O)=O)ccn1 + ClCl → CC(C)(CCl)c1cc(S(C)(=O)=O)ccn1 + Cl,chlorination of a saturated carbon,-123,-120
CSC1CCCC(C#N)C1 + OO → CS(=O)C1CCCC(C#N)C1 + O,oxidation of the sulfur atom with hydrogen peroxide,-220,-213
CSC1CCCC(C#N)C1 + ClCl → N#CC1CCCC(SCCl)C1 + Cl,chlorination of a saturated carbon,-115,-111
CSC1CCCC(C#N)C1 + ClCl → CSC1CC(C#N)CCC1Cl + Cl,chlorination of a saturated carbon,-124,-120
CSC1CCCC(C#N)C1 + C → C#N + CSC1CCCC(C)C1,exchange of groups with methane,38,37
C=Cc1cc(S(C)=O)on1 + O → CC(O)c1cc(S(C)=O)on1,addition of water to the C=C bond,-39,7
C=Cc1cc(S(C)=O)on1 + O[N+](=O)[O-] → C=Cc1noc(S(C)=O)c1[N+](=O)[O-] + O,nitration of the aromatic ring with nitric acid,-83,-76
C=Cc1cc(S(C)=O)on1 + ClCl → C=Cc1cc(S(=O)CCl)on1 + Cl,chlorination of a saturated carbon,-98,-95
C=Cc1cc(S(C)=O)on1 + BrBr → CS(=O)c1cc(C(Br)CBr)no1,addition of bromine to the C=C bond,-103,-54
COc1ccc2cccc(CN)c2c1 + ClCl → NCc1cccc2ccc(OCCl)cc12 + Cl,chlorination of a saturated carbon,-126,-123
COc1ccc2cccc(CN)c2c1 + O[N+](=O)[O-] → COc1ccc2cc([N+](=O)[O-])cc(CN)c2c1 + O,nitration of the aromatic ring with nitric acid,-134,-128
COc1ccc2cccc(CN)c2c1 + ClCl → COc1ccc2c(Cl)ccc(CN)c2c1 + Cl,chlorination of the aromatic ring,-123,-121
COc1ccc2cccc(CN)c2c1 + O[N+](=O)[O-] → COc1cc([N+](=O)[O-])c2cccc(CN)c2c1 + O,nitration of the aromatic ring with nitric acid,-108,-103
CS(=O)(=O)CNS(=O)(=O)c1cccc(C=O)c1 + C → C=O + Cc1cccc(S(=O)(=O)NCS(C)(=O)=O)c1,exchange of groups with methane,44,35
CS(=O)(=O)CNS(=O)(=O)c1cccc(C=O)c1 + [H][H] → CS(=O)(=O)CNS(=O)(=O)c1cccc(CO)c1,hydrogenation of the C=O bond,-65,-29
CS(=O)(=O)CNS(=O)(=O)c1cccc(C=O)c1 + ClCl → O=Cc1cccc(S(=O)(=O)NCS(=O)(=O)CCl)c1 + Cl,chlorination of a saturated carbon,-94,-89
CS(=O)(=O)CNS(=O)(=O)c1cccc(C=O)c1 + O → CS(=O)(=O)CNS(=O)(=O)c1cccc(C(O)O)c1,hydration of the carbonyl group,-22,29
O=C(O)Nc1ccncc1 + O → Nc1ccncc1 + O=C(O)O,hydrolysis of the C(=O)-N bond,16,13
O=C(O)Nc1ccncc1 + O[N+](=O)[O-] → O=C(O)Nc1ccnc([N+](=O)[O-])c1 + O,nitration of the aromatic ring with nitric acid,-120,-114
O=C(O)Nc1ccncc1 + O[N+](=O)[O-] → O=C(O)Nc1ccncc1[N+](=O)[O-] + O,nitration of the aromatic ring with nitric acid,-119,-111
O=C(O)Nc1ccncc1 + ClCl → O=C(O)Nc1ccncc1Cl + Cl,chlorination of the aromatic ring,-123,-120
CC(=O)CC1OCOO1 + ClCl → CC(=O)C(Cl)C1OCOO1 + Cl,chlorination of a saturated carbon,-106,-103
CC(=O)CC1OCOO1 + ClCl → O=C(CCl)CC1OCOO1 + Cl,chlorination of a saturated carbon,-103,-100
CC(=O)CC1OCOO1 + CN → CN=C(C)CC1OCOO1 + O,imine formation with methylamine,-1,3
CC(=O)CC1OCOO1 + CO → COC(C)(O)CC1OCOO1,addition of methanol to the carbonyl group,-47,12
CCN(C)[N+](=O)[O-] + ClCl → CC(Cl)N(C)[N+](=O)[O-] + Cl,chlorination of a saturated carbon,-128,-125
CCN(C)[N+](=O)[O-] + ClCl → CCN(CCl)[N+](=O)[O-] + Cl,chlorination of a saturated carbon,-119,-116
CCN(C)[N+](=O)[O-] + C → CC + CN(C)[N+](=O)[O-],exchange of groups with methane,19,15